Relaxed molecules: calculated positions (Å); atoms in no particular order

Positions:
O1 -1.840 2.365 -0.156
H2 0.694 -1.552 1.084
H3 -0.193 1.734 -1.032
H4 1.862 -0.247 0.829
H5 -2.528 1.910 1.667
C6 -1.793 1.722 0.866
H7 -1.243 -0.135 1.732
C8 1.613 -1.556 -0.794
O9 -1.059 -0.595 -0.759
H10 2.372 -2.679 -2.612
O11 0.517 1.106 -0.836
C12 -0.062 0.103 -0.056
C13 2.003 -2.155 -1.764
C14 -0.760 0.669 1.174
H15 -0.025 1.130 1.838
C16 1.077 -0.836 0.355
H17 -0.635 -0.983 -1.534

Bonds of each atom but hydrogen, with their lengths:
O1: C6 1.208
C6: O1 1.208, H5 1.103, C14 1.507
C8: C13 1.205, C16 1.458
O9: C12 1.405, H17 0.965
O11: H3 0.968, C12 1.396
C12: O9 1.405, O11 1.396, C14 1.523, C16 1.532
C13: C8 1.205, H10 1.063
C14: C6 1.507, H7 1.091, C12 1.523, H15 1.093
C16: H2 1.091, H4 1.090, C8 1.458, C12 1.532

Double bond: O1=C6
Triple bond: C8#C13

SMILES: C#CCC(O)(O)CC=O

Atoms in the order of the SMILES: C13, C8, C16, C12, O11, O9, C14, C6, O1

---

Positions:
O1 1.826 -1.118 0.408
H2 1.022 0.791 -1.054
Cl3 -2.566 1.768 -0.735
C4 -0.895 1.796 -1.336
C5 0.662 -1.046 0.727
O6 1.107 -2.771 2.153
H7 1.888 -2.478 1.637
H8 -0.506 2.796 -1.153
O9 0.119 -1.862 1.651
H10 -0.939 1.643 -2.412
C11 -0.006 0.780 -0.708
H12 -1.357 -0.189 0.608
C13 -0.354 -0.114 0.216

Bonds of each atom but hydrogen, with their lengths:
O1: C5 1.209
Cl3: C4 1.776
C4: Cl3 1.776, H8 1.088, H10 1.088, C11 1.489
C5: O1 1.209, O9 1.347, C13 1.470
O6: H7 0.981, O9 1.433
O9: C5 1.347, O6 1.433
C11: H2 1.085, C4 1.489, C13 1.332
C13: C5 1.470, C11 1.332, H12 1.079

Double bonds: O1=C5, C11=C13

C13=C11 E: C5 and C4 on opposite sides

SMILES: O=C(/C=C/CCl)OO

Atoms in the order of the SMILES: O1, C5, C13, C11, C4, Cl3, O9, O6